Computed positions (Å) and forces (eV/Å, ±0.009), a distorted molecule. Atoms in the order of the SMILES, hydrogens last

# COCCC(=O)[C@H](O)c1ccco1

Energy above the relaxed shape: 1.656 eV

atom x y z Fx Fy Fz
C1 1.676 -0.526 2.281 -2.698 4.985 -0.903
O2 0.976 -0.585 1.016 0.777 -0.728 0.830
C3 1.851 -1.097 0.038 1.923 0.062 -0.165
C4 1.112 -1.041 -1.299 -1.978 -0.820 2.961
C5 0.744 0.338 -1.638 1.501 1.500 0.459
O6 1.600 1.210 -1.737 -0.240 -0.453 -0.193
C7 -0.669 0.730 -1.797 -1.887 0.193 -2.482
O8 -0.750 2.069 -2.287 1.362 -0.460 0.452
C9 -1.437 0.611 -0.536 1.603 -4.163 -4.601
C10 -1.824 1.434 0.346 -0.330 7.668 1.937
C11 -2.534 0.691 1.249 -3.150 1.519 4.859
C12 -2.565 -0.547 0.840 -1.546 -4.161 2.210
O13 -1.912 -0.672 -0.272 1.891 0.159 -2.417
H14 0.917 -0.070 3.017 1.303 -0.856 -1.035
H15 2.519 0.170 2.160 -0.208 0.022 0.169
H16 2.059 -1.391 2.607 0.977 -3.622 1.021
H17 2.235 -2.162 0.335 -0.760 1.703 -0.727
H18 2.762 -0.401 -0.066 -0.996 -1.025 0.340
H19 0.208 -1.647 -1.134 0.154 0.158 -0.429
H20 1.652 -1.432 -2.072 1.615 -1.138 -1.944
H21 -1.127 0.022 -2.611 0.613 0.996 1.447
H22 0.207 2.356 -2.265 -1.187 -0.193 -0.062
H23 -1.720 2.617 0.321 0.001 -3.038 0.054
H24 -3.122 0.992 2.146 0.879 0.094 -0.872
H25 -2.937 -1.501 1.332 0.381 1.599 -0.908